Bonds broken and formed (computed, isolated molecules, 298.15 K, bond dissociation enthalpies in kJ/mol, from a machine-learned potential, ±2 kJ/mol)

CC(=O)Nc1ccc2nc[nH]c2c1 + hydrogen ([H][H]) -> acetamide (CC(N)=O) + c1ccc2[nH]cnc2c1; broken N-C in CC(=O)Nc1ccc2nc[nH]c2c1 462, H-H in hydrogen ([H][H]) 435; formed N-H in acetamide (CC(N)=O) 467, C-H in c1ccc2[nH]cnc2c1 473; ΔH 897 - 940 = -43 kJ/mol

Fc1ccc2ccc(S)nc2c1 + hydrogen fluoride (F) -> fluorine (FF) + Sc1ccc2ccccc2n1; broken F-C in Fc1ccc2ccc(S)nc2c1 529, F-H in hydrogen fluoride (F) 570; formed F-F in fluorine (FF) 160, C-H in Sc1ccc2ccccc2n1 472; ΔH 1099 - 632 = 467 kJ/mol

NC(C(=O)NCC=O)C(F)(F)F + hydrogen peroxide (OO) -> NC(O)C(F)(F)F + O=CCNC(=O)O; broken C-C in NC(C(=O)NCC=O)C(F)(F)F 330, O-O in hydrogen peroxide (OO) 210; formed C-O in NC(O)C(F)(F)F 383, C-O in O=CCNC(=O)O 459; ΔH 540 - 842 = -302 kJ/mol

N#Cc1nc2ccccc2[nH]1 + hydrogen bromide (Br) -> Brc1nc2ccccc2[nH]1 + hydrogen cyanide (C#N); broken C-C in N#Cc1nc2ccccc2[nH]1 555, Br-H in hydrogen bromide (Br) 365; formed C-Br in Brc1nc2ccccc2[nH]1 349, C-H in hydrogen cyanide (C#N) 528; ΔH 920 - 877 = 43 kJ/mol